Reaction enthalpies from bond strengths (calculated, isolated molecules, 298.15 K, bond dissociation enthalpies in kcal/mol, from a machine-learned potential, ±0.5 kcal/mol)

COC(O)(CC(=O)O)C(F)F + ammonia, N → glycine, NCC(=O)O + COC(O)C(F)F: ΔH 12.6 kcal/mol
  broken: C-C in COC(O)(CC(=O)O)C(F)F 84.2, N-H in ammonia, N 107.2
  formed: C-N in glycine, NCC(=O)O 82.4, C-H in COC(O)C(F)F 96.4

Cc1nccc(CN)n1 + hydrogen peroxide, OO → methanol, CO + NCc1ccnc(O)n1: ΔH -57.3 kcal/mol
  broken: C-C in Cc1nccc(CN)n1 102.2, O-O in hydrogen peroxide, OO 50.1
  formed: C-O in methanol, CO 91.8, C-O in NCc1ccnc(O)n1 117.8